**Isomers, calculated (gas phase, 298.15 K)**

C8H14N2O3 (±0.01 eV)

isomer: relative enthalpy (eV)
CC(=O)NCC(=O)/C=C(\O)N(C)C: 0.000
CC(=O)NCC(=O)/C=C(/O)N(C)C: 0.746

C5H9NO2 (±0.008 eV)

CC(=O)NC/C=C/O: 0.253
CC(=O)NC/C=C\O: 0.000

C12H16O2S (±0.011 eV)

C[S@](=O)[C@@H](CC=O)CCc1ccccc1: 0.000
C[S@](=O)[C@H](CC=O)CCc1ccccc1: 0.013

C10H16ClN3OS (±0.011 eV)

CNC[C@](C)(Cl)c1nc(S[C@@H]2CO2)c(C)[nH]1: 0.000
CNC[C@](C)(Cl)c1nc(S[C@H]2CO2)c(C)[nH]1: 0.034

C4H4F3NO2 (±0.02 eV)

N#CC[C@H](O)OC(F)(F)F: 0.000
C/C(=C\C(F)(F)F)[N+](=O)[O-]: 3.023
O=[N+]([O-])C/C=C/C(F)(F)F: 3.051
N#C[C@](O)(CO)C(F)(F)F: 0.568
C[C@](O)(C#N)OC(F)(F)F: 0.226
O/C=C\C=N\OC(F)(F)F: 1.737

C7H10N2O3 (±0.01 eV)

NC(=O)C/C=C/C(=O)CC(N)=O: 0.000
NC(=O)C/C=C\C(=O)CC(N)=O: 0.043

C5H6N4O (±0.009 eV)

O/N=C\[C@H]1Cc2[nH]nnc21: 0.000
O/N=C/[C@H]1Cc2[nH]nnc21: 0.001

C9H10O3 (±0.01 eV)

C#CC[C@H]1C(=O)OC[C@H]1C(C)=O: 0.072
C#CC[C@H]1C(=O)OC[C@@H]1C(C)=O: 0.000